A relaxed molecule, calculated positions (Å). Atoms in the order of the SMILES, hydrogens last

CCCOC(=O)/C=C/C(C)=O

23
CCCOC(=O)/C=C/C(C)=O
C -2.729 -0.953 2.160
C -1.424 -1.638 2.536
C -0.216 -0.759 2.321
O -0.121 -0.484 0.910
C 0.906 0.303 0.560
O 1.701 0.767 1.338
C 0.923 0.518 -0.909
C 1.864 1.282 -1.470
C 1.960 1.546 -2.927
C 0.945 0.927 -3.852
O 2.856 2.253 -3.345
H -2.861 -0.034 2.731
H -2.741 -0.695 1.103
H -3.582 -1.598 2.360
H -1.437 -1.919 3.591
H -1.299 -2.559 1.965
H 0.706 -1.242 2.641
H -0.306 0.187 2.853
H 0.148 0.030 -1.483
H 2.620 1.749 -0.852
H -0.061 1.249 -3.585
H 0.976 -0.160 -3.777
H 1.167 1.229 -4.871

Double bonds: C5=O6, C7=C8, C9=O11

Angles: C1–C2–C3 113°, C2–C3–O4 108°, C3–O4–C5 115°, O4–C5–O6 124°, O4–C5–C7 111°, O6–C5–C7 125°, C5–C7–C8 120°, C7–C8–C9 124°, C8–C9–C10 119°, C8–C9–O11 119°, C10–C9–O11 122°

C7=C8 E: C5 and C9 on opposite sides